Reaction enthalpies from bond strengths, computed (gas phase, 298.15 K, bond dissociation enthalpies in kcal/mol, ±0.5 kcal/mol):

CC1COC1=O + hydrogen chloride, Cl → CC1(Cl)COC1=O + hydrogen, [H][H]; broken C-H in CC1COC1=O 95.7, Cl-H in hydrogen chloride, Cl 103.0; formed C-Cl in CC1(Cl)COC1=O 78.1, H-H in hydrogen, [H][H] 104.1; ΔH 198.7 - 182.2 = 16.5 kcal/mol

CCC1COC1=O + hydrogen chloride, Cl → CC(Cl)C1COC1=O + hydrogen, [H][H]; broken C-H in CCC1COC1=O 98.2, Cl-H in hydrogen chloride, Cl 103.0; formed C-Cl in CC(Cl)C1COC1=O 84.1, H-H in hydrogen, [H][H] 104.1; ΔH 201.2 - 188.2 = 13.0 kcal/mol

COC(=O)C1COC1=O + chlorine, ClCl → COC(=O)Cl + O=C1OCC1Cl; broken C-C in COC(=O)C1COC1=O 91.1, Cl-Cl in chlorine, ClCl 57.8; formed C-Cl in COC(=O)Cl 86.0, C-Cl in O=C1OCC1Cl 79.6; ΔH 148.9 - 165.6 = -16.7 kcal/mol